# Reaction enthalpies from bond strengths (computed, isolated molecules, 298.15 K, bond dissociation enthalpies in kJ/mol, from a machine-learned potential, ±3 kJ/mol)

Cc1cc2cccc(C(N)=O)c2[nH]1 + hydrogen peroxide (OO) → hydroxylamine (NO) + Cc1cc2cccc(C(=O)O)c2[nH]1: ΔH -102 kJ/mol
  broken: N-C in Cc1cc2cccc(C(N)=O)c2[nH]1 415, O-O in hydrogen peroxide (OO) 210
  formed: N-O in hydroxylamine (NO) 266, C-O in Cc1cc2cccc(C(=O)O)c2[nH]1 461